## Calculated conformers (isolated molecules, atoms numbered as in the SMILES, hydrogens last, ±0.004 eV)

### O=C(Cc1c[nH]nn1)[C@@H]1CCCS[C@@H]1[N+](=O)[O-]

| conformer | shape | ΔE (eV) |
| --- | --- | --- |
| 1 | O1-C2-C3-C4 -133°; C2-C3-C4-C5 98°; O1-C2-C9-C10 5°; S13-C14-N15-O16 -35°; C2 on C9 equatorial; N15 on C14 axial | 0.000 |
| 2 | O1-C2-C3-C4 -131°; C2-C3-C4-C5 101°; O1-C2-C9-C10 5°; S13-C14-N15-O16 -40°; C2 on C9 equatorial; N15 on C14 axial | 0.001 |
| 3 | O1-C2-C3-C4 111°; C2-C3-C4-C5 -98°; O1-C2-C9-C10 138°; S13-C14-N15-O16 85°; C2 on C9 equatorial; N15 on C14 axial | 0.012 |
| 4 | O1-C2-C3-C4 20°; C2-C3-C4-C5 -34°; O1-C2-C9-C10 138°; S13-C14-N15-O16 85°; C2 on C9 equatorial; N15 on C14 axial | 0.028 |

### CCC(=O)/N=C/c1ccc(C)cc1

| conformer | shape | ΔE (eV) |
| --- | --- | --- |
| 1 | C1-C2-C3-O4 6°; C2-C3-N5-C6 141°; N5-C6-C7-C8 0° | 0.000 |
| 2 | C1-C2-C3-O4 -7°; C2-C3-N5-C6 -140°; N5-C6-C7-C8 -179° | 0.002 |
| 3 | C1-C2-C3-O4 -96°; C2-C3-N5-C6 144°; N5-C6-C7-C8 0° | 0.040 |